Conformers of CC(=O)CN(C)[C@H]1CC[C@H](Oc2ccc(CN)cc2)C1 (computed, gas phase, atoms numbered as in the SMILES, hydrogens last, ±0.1 kcal/mol):

conformer	shape	ΔE (kcal/mol)
1	C1-C2-C4-N5 43°; C2-C4-N5-C6 70°; C4-N5-C7-C8 63°; C9-C10-O11-C12 75°; C10-O11-C12-C13 -180°	0.00
2	C1-C2-C4-N5 -44°; C2-C4-N5-C6 -69°; C4-N5-C7-C8 -177°; C9-C10-O11-C12 74°; C10-O11-C12-C13 -178°	0.10
3	C1-C2-C4-N5 -41°; C2-C4-N5-C6 -75°; C4-N5-C7-C8 -65°; C9-C10-O11-C12 77°; C10-O11-C12-C13 5°	1.14
4	C1-C2-C4-N5 -179°; C2-C4-N5-C6 71°; C4-N5-C7-C8 -152°; C9-C10-O11-C12 74°; C10-O11-C12-C13 178°	1.58
5	C1-C2-C4-N5 43°; C2-C4-N5-C6 71°; C4-N5-C7-C8 165°; C9-C10-O11-C12 75°; C10-O11-C12-C13 -1°	1.63